**Bond dissociation enthalpy by substituent (calculated, isolated molecules, 298.15 K, from a machine-learned potential, ±0.02 eV)**

substituent,molecule,product,bond dissociation enthalpy (eV)
acetyl,CC(=O)COC(=O)C[Si](C)(C)C,[CH2]C(C)=O + C[Si](C)(C)CC([O])=O,3.581
mercapto,C[Si](C)(C)CC(=O)OCS,C[Si](C)(C)CC([O])=O + [CH2]S,3.592
dihydroxyboryl,C[Si](C)(C)CC(=O)OCB(O)O,C[Si](C)(C)CC([O])=O + [CH2]B(O)O,3.620
H,COC(=O)C[Si](C)(C)C,[CH3] + C[Si](C)(C)CC([O])=O,3.742
bromo,C[Si](C)(C)CC(=O)OCBr,C[Si](C)(C)CC([O])=O + [CH2]Br,3.763
aminomethyl,C[Si](C)(C)CC(=O)OCCN,C[Si](C)(C)CC([O])=O + [CH2]CN,3.891

substituent,molecule,product,bond dissociation enthalpy (eV)
carbamoyl,NC(=O)c1cccc2ccccc12,NC(=O)c1cccc2ccc[c]c12 + [H],4.820
isopropyl,CC(C)c1cccc2ccccc12,CC(C)c1cccc2ccc[c]c12 + [H],4.823
amino,Nc1cccc2ccccc12,Nc1cccc2ccc[c]c12 + [H],4.823
4-cyanophenyl,N#Cc1ccc(-c2cccc3ccccc23)cc1,N#Cc1ccc(-c2cccc3ccc[c]c23)cc1 + [H],4.824
mercapto,Sc1cccc2ccccc12,Sc1cccc2ccc[c]c12 + [H],4.831
dimethylphosphino,CP(C)c1cccc2ccccc12,CP(C)c1cccc2ccc[c]c12 + [H],4.834
acetyl,CC(=O)c1cccc2ccccc12,CC(=O)c1cccc2ccc[c]c12 + [H],4.835
2-hydroxyethyl,OCCc1cccc2ccccc12,OCCc1cccc2ccc[c]c12 + [H],4.840
propargyl,C#CCc1cccc2ccccc12,C#CCc1cccc2ccc[c]c12 + [H],4.844
cyanomethyl,N#CCc1cccc2ccccc12,N#CCc1cccc2ccc[c]c12 + [H],4.844
oxiranyl,c1ccc2c(C3CO3)cccc2c1,[c]1cccc2cccc(C3CO3)c12 + [H],4.848
hydroxy,Oc1cccc2ccccc12,Oc1cccc2ccc[c]c12 + [H],4.853
4-aminophenyl,Nc1ccc(-c2cccc3ccccc23)cc1,Nc1ccc(-c2cccc3ccc[c]c23)cc1 + [H],4.853
4-methoxyphenyl,COc1ccc(-c2cccc3ccccc23)cc1,COc1ccc(-c2cccc3ccc[c]c23)cc1 + [H],4.855
4-pyridyl,c1ccc2c(-c3ccncc3)cccc2c1,[c]1cccc2cccc(-c3ccncc3)c12 + [H],4.855
fluoromethyl,FCc1cccc2ccccc12,FCc1cccc2ccc[c]c12 + [H],4.855
4-methylphenyl,Cc1ccc(-c2cccc3ccccc23)cc1,Cc1ccc(-c2cccc3ccc[c]c23)cc1 + [H],4.857
methyl,Cc1cccc2ccccc12,Cc1cccc2ccc[c]c12 + [H],4.863
dimethylamino,CN(C)c1cccc2ccccc12,CN(C)c1cccc2ccc[c]c12 + [H],4.864
isopropenyl,C=C(C)c1cccc2ccccc12,C=C(C)c1cccc2ccc[c]c12 + [H],4.864
allyl,C=CCc1cccc2ccccc12,C=CCc1cccc2ccc[c]c12 + [H],4.868
benzyl,c1ccc(Cc2cccc3ccccc23)cc1,[c]1cccc2cccc(Cc3ccccc3)c12 + [H],4.869
methoxymethyl,COCc1cccc2ccccc12,COCc1cccc2ccc[c]c12 + [H],4.871
chloromethyl,ClCc1cccc2ccccc12,ClCc1cccc2ccc[c]c12 + [H],4.877
difluoromethyl,FC(F)c1cccc2ccccc12,FC(F)c1cccc2ccc[c]c12 + [H],4.880
cyclopropyl,c1ccc2c(C3CC3)cccc2c1,[c]1cccc2cccc(C3CC3)c12 + [H],4.882
hydroxymethyl,OCc1cccc2ccccc12,OCc1cccc2ccc[c]c12 + [H],4.886
2-oxopropyl,CC(=O)Cc1cccc2ccccc12,CC(=O)Cc1cccc2ccc[c]c12 + [H],4.887
methylsulfonyl,CS(=O)(=O)c1cccc2ccccc12,CS(=O)(=O)c1cccc2ccc[c]c12 + [H],4.889
methylthio,CSc1cccc2ccccc12,CSc1cccc2ccc[c]c12 + [H],4.895
trifluoromethyl,FC(F)(F)c1cccc2ccccc12,FC(F)(F)c1cccc2ccc[c]c12 + [H],4.902
acetoxy,CC(=O)Oc1cccc2ccccc12,CC(=O)Oc1cccc2ccc[c]c12 + [H],4.906
4-fluorophenyl,Fc1ccc(-c2cccc3ccccc23)cc1,Fc1ccc(-c2cccc3ccc[c]c23)cc1 + [H],4.908
bromo,Brc1cccc2ccccc12,Brc1cccc2ccc[c]c12 + [H],4.911
phenoxy,c1ccc(Oc2cccc3ccccc23)cc1,[c]1cccc2cccc(Oc3ccccc3)c12 + [H],4.924
propynyl,CC#Cc1cccc2ccccc12,CC#Cc1cccc2ccc[c]c12 + [H],4.927
ethynyl,C#Cc1cccc2ccccc12,C#Cc1cccc2ccc[c]c12 + [H],4.932
trifluoromethoxy,FC(F)(F)Oc1cccc2ccccc12,FC(F)(F)Oc1cccc2ccc[c]c12 + [H],4.947
fluoro,Fc1cccc2ccccc12,Fc1cccc2ccc[c]c12 + [H],4.947
cyano,N#Cc1cccc2ccccc12,N#Cc1cccc2ccc[c]c12 + [H],4.954

substituent,molecule,product,bond dissociation enthalpy (eV)
cyclopropyl,C1=C(C2CC2)CCC1,[CH]1CCC=C1C1CC1 + [H],3.671
2-hydroxyethyl,OCCC1=CCCC1,OCCC1=CCC[CH]1 + [H],3.692
fluoro,FC1=CCCC1,FC1=CCC[CH]1 + [H],3.692
2-oxopropyl,CC(=O)CC1=CCCC1,CC(=O)CC1=CCC[CH]1 + [H],3.693
dihydroxyboryl,OB(O)C1=CCCC1,OB(O)C1=CCC[CH]1 + [H],3.694
trimethylsilyl,C[Si](C)(C)C1=CCCC1,C[Si](C)(C)C1=CCC[CH]1 + [H],3.697
hydroxymethyl,OCC1=CCCC1,OCC1=CCC[CH]1 + [H],3.706
4-aminophenyl,Nc1ccc(C2=CCCC2)cc1,Nc1ccc(C2=CCC[CH]2)cc1 + [H],3.707
ethyl,CCC1=CCCC1,CCC1=CCC[CH]1 + [H],3.707
silyl,[SiH3]C1=CCCC1,[SiH3]C1=CCC[CH]1 + [H],3.707
bromo,BrC1=CCCC1,BrC1=CCC[CH]1 + [H],3.708
4-methylphenyl,Cc1ccc(C2=CCCC2)cc1,Cc1ccc(C2=CCC[CH]2)cc1 + [H],3.708
chloro,ClC1=CCCC1,ClC1=CCC[CH]1 + [H],3.710
isopropyl,CC(C)C1=CCCC1,CC(C)C1=CCC[CH]1 + [H],3.710
4-chlorophenyl,Clc1ccc(C2=CCCC2)cc1,Clc1ccc(C2=CCC[CH]2)cc1 + [H],3.710
propargyl,C#CCC1=CCCC1,C#CCC1=CCC[CH]1 + [H],3.714
cyanomethyl,N#CCC1=CCCC1,N#CCC1=CCC[CH]1 + [H],3.715
hydroxy,OC1=CCCC1,OC1=CCC[CH]1 + [H],3.716
4-cyanophenyl,N#Cc1ccc(C2=CCCC2)cc1,N#Cc1ccc(C2=CCC[CH]2)cc1 + [H],3.717
fluoromethyl,FCC1=CCCC1,FCC1=CCC[CH]1 + [H],3.719
benzyl,C1=C(Cc2ccccc2)CCC1,[CH]1CCC=C1Cc1ccccc1 + [H],3.723
ethynyl,C#CC1=CCCC1,C#CC1=CCC[CH]1 + [H],3.726
trifluoromethoxy,FC(F)(F)OC1=CCCC1,FC(F)(F)OC1=CCC[CH]1 + [H],3.728
carboxymethyl,O=C(O)CC1=CCCC1,O=C(O)CC1=CCC[CH]1 + [H],3.728
acetoxy,CC(=O)OC1=CCCC1,CC(=O)OC1=CCC[CH]1 + [H],3.731
cyano,N#CC1=CCCC1,N#CC1=CCC[CH]1 + [H],3.733
methoxycarbonyl,COC(=O)C1=CCCC1,COC(=O)C1=CCC[CH]1 + [H],3.733
phenoxy,C1=C(Oc2ccccc2)CCC1,[CH]1CCC=C1Oc1ccccc1 + [H],3.738
chloromethyl,ClCC1=CCCC1,ClCC1=CCC[CH]1 + [H],3.739
dimethylamino,CN(C)C1=CCCC1,CN(C)C1=CCC[CH]1 + [H],3.740
carboxy,O=C(O)C1=CCCC1,O=C(O)C1=CCC[CH]1 + [H],3.743
methylsulfinyl,CS(=O)C1=CCCC1,CS(=O)C1=CCC[CH]1 + [H],3.743
2-thienyl,C1=C(c2cccs2)CCC1,[CH]1CCC=C1c1cccs1 + [H],3.746
trifluoromethyl,FC(F)(F)C1=CCCC1,FC(F)(F)C1=CCC[CH]1 + [H],3.748
nitro,O=[N+]([O-])C1=CCCC1,O=[N+]([O-])C1=CCC[CH]1 + [H],3.752
acetyl,CC(=O)C1=CCCC1,CC(=O)C1=CCC[CH]1 + [H],3.763
methoxy,COC1=CCCC1,COC1=CCC[CH]1 + [H],3.770
vinyl,C=CC1=CCCC1,C=CC1=CCC[CH]1 + [H],3.782
formyl,O=CC1=CCCC1,O=CC1=CCC[CH]1 + [H],3.785
isopropenyl,C=C(C)C1=CCCC1,C=C(C)C1=CCC[CH]1 + [H],3.795